## Isomers (computed, isolated molecules, 298.15 K)

### C8H10O3 (±0.9 kJ/mol)

isomer: enthalpy above the lowest of these (kJ/mol)
- C#CCC(=O)/C=C/[C@@H](O)CO: 0
- C#CCC(=O)/C=C\[C@@H](O)CO: 0

### C9H8N2O4 (±1 kJ/mol)

- O=C(O)[C@@H]1N[C@H]1c1ccc([N+](=O)[O-])cc1: 0
- O=C(O)[C@@H]1N[C@@H]1c1ccc([N+](=O)[O-])cc1: 14

### C8H9NOS (±0.9 kJ/mol)

- CCC(=O)/N=C\c1cccs1: 11
- CCC(=O)/N=C/c1cccs1: 0

### C12H13N6O4P (±1.4 kJ/mol)

- CC(=O)c1ccnc([P@@](C)CC(=O)Nc2nnno2)c1/C=N/O: 0
- CC(=O)c1ccnc([P@@](C)CC(=O)Nc2nnno2)c1/C=N\O: 4

### C8H13NO (±0.8 kJ/mol)

- CC[C@@H]1CCC[C@@H](C#N)O1: 0
- CC[C@@H]1CCC[C@H](C#N)O1: 4

### C16H15BrN2O2 (±1.3 kJ/mol)

- CC(C)(CC#Cc1ccccc1)/C(=N/O)c1nc(Br)co1: 0
- CC(C)(CC#Cc1ccccc1)/C(=N\O)c1nc(Br)co1: 9

### C10H13NO (±2 kJ/mol)

- C#CC/C=N/C(=O)CC1CCC1: 208
- CC(C)C[C@@H](C#N)c1ccco1: 0

### C7H15PS (±0.8 kJ/mol)

- C[C@@H]1CCS[C@H]1P(C)C: 0
- C[C@@H]1CCS[C@@H]1P(C)C: 6